**Heats of reaction, calculated (gas phase, 298.15 K, ±0.6 kcal/mol)**

reaction	ΔH (kcal/mol)
Cc1nncc(CO)n1 + methane, C = methanol, CO + Cc1cnnc(C)n1	5.2
CCCNCCl + water, O = CCCNCO + hydrogen chloride, Cl	6.3
CSCC=CP(C)(C)=O + hydrogen bromide, Br = CSCC(Br)CP(C)(C)=O	-17.8
CC1CC(=O)N(S)C1 + chlorine, ClCl = CC1(Cl)CC(=O)N(S)C1 + hydrogen chloride, Cl	-30.9
O=C(O)COP(=O)(O)O + methylamine, CN = CNC(=O)COP(=O)(O)O + water, O	-8.8
CC=Cc1ccncc1 + methane, C = propene, C=CC + Cc1ccncc1	6.6
OCCC1CSCS1 + chlorine, ClCl = OCCC1SCSC1Cl + hydrogen chloride, Cl	-28.6
C1CC2COCC2N1 + chlorine, ClCl = ClC1CNC2COCC12 + hydrogen chloride, Cl	-31.9
CSCN=CCCN + hydrogen peroxide, OO = CS(=O)CN=CCCN + water, O	-55.0
CC(N)(CO)C1CC1 + chlorine, ClCl = NC(CO)(CCl)C1CC1 + hydrogen chloride, Cl	-28.1
C=CC1CCCC1C + water, O = CC(O)C1CCCC1C	-11.3